## Bond dissociation enthalpies of O=c1cc(CF)[nH]c(=O)[nH]1 (computed, gas phase, 298.15 K, ±2 kJ/mol)

| bond | radicals formed | bond dissociation enthalpy (kJ/mol) |
| --- | --- | --- |
| C-H | O=c1cc([CH]F)[nH]c(=O)[nH]1 + hydrogen atom ([H]) | 366 |
| C-F | [CH2]c1cc(=O)[nH]c(=O)[nH]1 + fluorine atom ([F]) | 410 |
| N-H | O=C1C=C(CF)[N]C(=O)N1 + hydrogen atom ([H]) | 418 |
| C-C | O=c1c[c][nH]c(=O)[nH]1 + [CH2]F | 440 |
| C-H | O=c1[c]c(CF)[nH]c(=O)[nH]1 + hydrogen atom ([H]) | 501 |
| N-H | O=C1C=C(CF)NC(=O)[N]1 + hydrogen atom ([H]) | 511 |